Bonds broken and formed (computed, isolated molecules, 298.15 K, bond dissociation enthalpies in kcal/mol, from a machine-learned potential, ±0.5 kcal/mol):

CC#CC1CC1S + hydrogen sulfide (S) -> methanethiol (CS) + C#CC1CC1S: ΔH 8.7 kcal/mol
  broken: C-C in CC#CC1CC1S 123.6, S-H in hydrogen sulfide (S) 90.9
  formed: C-S in methanethiol (CS) 74.4, C-H in C#CC1CC1S 131.4